**Isomers, calculated (gas phase, 298.15 K)**

C7H13NO2S (±0.009 eV)

isomer	relative enthalpy (eV)
CC(C)/C=C\C=N\S(C)(=O)=O	0.071
CC(C)/C=C\C=N/S(C)(=O)=O	0.210
CC(C)/C=C/C=N\S(C)(=O)=O	0.098
CC(C)/C=C/C=N/S(C)(=O)=O	0.000

C15H26N4O3S (±0.04 eV)

isomer	relative enthalpy (eV)
COC(=O)[C@@H]1CCCC[C@@H]1CSc1nnc(NO)n1C(C)(C)C	1.298
CC(=O)N[C@@]1(NC(=O)[C@@H]2CCNC2)C[C@H]2CSCC[C@]2(NO)C1	0.001
CC1(C)CC[C@@H](NC(=O)[C@H]2CC[C@@H]3C[C@@H]([N+](=O)[O-])CN[C@H]3N2)S1	1.218
CS[C@]1(CN)CC[C@H]([C@@H](C(C)=O)n2cnnc2O[C@H](C)O)CC1	0.000
NC[C@@]12CSCN[C@@]1(OC(=O)C1NCCCN1)CCC[C@H]2C=O	0.146
CNc1ccc(S(=O)(=O)N[C@@]23CCNCC[C@H]2CC[C@@H]3CO)[nH]1	0.672

C16H27N5O3 (±0.015 eV)

isomer	relative enthalpy (eV)
CN(c1ccccc1)[C@@H]1[C@@H](N)NC[C@@H]([N+](=O)[O-])CC[C@H]1NCCO	0.000
CN(c1ccccc1)[C@@H]1[C@@H](NCCO)CC[C@H]([N+](=O)[O-])CN[C@@H]1N	0.217
CN(c1ccccc1)[C@@H]1[C@@H](N)NC[C@H]([N+](=O)[O-])CC[C@H]1NCCO	0.110
CN(c1ccccc1)[C@@H]1[C@@H](NCCO)CC[C@@H]([N+](=O)[O-])CN[C@@H]1N	0.100

C8H7N3O2 (±0.02 eV)

isomer	relative enthalpy (eV)
CC(=O)Nc1noc2ncccc12	0.374
CC(=O)C(=O)n1ncc(C#N)c1C	0.470
NC(=O)c1noc2c(N)cccc12	0.000
c1cncc(COc2cnno2)c1	2.151
O[C@@H](c1ccccc1)c1nnno1	1.866
O[C@@H](c1ccnnn1)c1ccco1	2.418
O=C(Oc1cn[nH]c1)c1ccc[nH]1	0.250
Cc1cnc2onc(/C=N/O)c2c1	2.342
O[C@@H](c1ccccc1)c1nnon1	2.393

C16H24N4O3 (±0.014 eV)

isomer	relative enthalpy (eV)
CN[C@@H]1C[C@@H]2CCC[C@]2(C#CO[C@@H](CO)Cc2nnon2)[C@@H]1C	0.100
CN[C@@H]1C[C@H]2CCC[C@@]2(C#CO[C@H](CO)Cc2nnon2)[C@@H]1C	0.000
CN[C@@H]1C[C@@H]2CCC[C@]2(C#CO[C@@H](CO)Cc2nnon2)[C@H]1C	0.015
CN[C@@H]1C[C@H]2CCC[C@@]2(C#CO[C@@H](CO)Cc2nnon2)[C@@H]1C	0.056

C10H8ClNO4 (±0.011 eV)

isomer	relative enthalpy (eV)
O=C(O)/C=N/OC(=O)Cc1ccc(Cl)cc1	0.000
O=C(O)/C=N\OC(=O)Cc1ccc(Cl)cc1	0.142

C7H5N5O4 (±0.03 eV)

isomer	relative enthalpy (eV)
O=C(Oc1ccc(NO)cn1)c1nnon1	2.669
O=C(O)c1nc(/C=N/O)c(O)c2[nH]nnc12	0.000
O=C(O)c1ccnc([C@@H](O)c2nnon2)n1	0.452

C10H16N2O2 (±0.01 eV)

isomer	relative enthalpy (eV)
C[C@@]1(C#N)C[C@@](C)(N)[C@@](C)(C(=O)O)C1	0.000
C[C@]1(C#N)C[C@@](C)(C(=O)O)[C@](C)(N)C1	0.039
C[C@@]1(C#N)C[C@@](C)(C(=O)O)[C@](C)(N)C1	0.030
C[C@@]1(C#N)C[C@](C)(N)[C@](C)(C(=O)O)C1	0.057